# Computed effects of one substituent (gas phase, 298.15 K, ±0.02 eV)

## Bond dissociation enthalpy

substituent: molecule | product | bond dissociation enthalpy (eV)
dimethylamino: CN(C)c1ncc([N+](=O)[O-])cn1 | CN(C)c1n[c]c([N+](=O)[O-])cn1 + [H] | 4.675
tert-butyl: CC(C)(C)c1ncc([N+](=O)[O-])cn1 | CC(C)(C)c1n[c]c([N+](=O)[O-])cn1 + [H] | 4.680
isopropyl: CC(C)c1ncc([N+](=O)[O-])cn1 | CC(C)c1n[c]c([N+](=O)[O-])cn1 + [H] | 4.691
phenyl: O=[N+]([O-])c1cnc(-c2ccccc2)nc1 | O=[N+]([O-])c1[c]nc(-c2ccccc2)nc1 + [H] | 4.692
cyclopropyl: O=[N+]([O-])c1cnc(C2CC2)nc1 | O=[N+]([O-])c1[c]nc(C2CC2)nc1 + [H] | 4.695
ethyl: CCc1ncc([N+](=O)[O-])cn1 | CCc1n[c]c([N+](=O)[O-])cn1 + [H] | 4.700
benzyl: O=[N+]([O-])c1cnc(Cc2ccccc2)nc1 | O=[N+]([O-])c1[c]nc(Cc2ccccc2)nc1 + [H] | 4.709
acetyl: CC(=O)c1ncc([N+](=O)[O-])cn1 | CC(=O)c1n[c]c([N+](=O)[O-])cn1 + [H] | 4.711
methoxy: COc1ncc([N+](=O)[O-])cn1 | COc1n[c]c([N+](=O)[O-])cn1 + [H] | 4.716
methylthio: CSc1ncc([N+](=O)[O-])cn1 | CSc1n[c]c([N+](=O)[O-])cn1 + [H] | 4.719
amino: Nc1ncc([N+](=O)[O-])cn1 | Nc1n[c]c([N+](=O)[O-])cn1 + [H] | 4.719
carbamoyl: NC(=O)c1ncc([N+](=O)[O-])cn1 | NC(=O)c1n[c]c([N+](=O)[O-])cn1 + [H] | 4.723
methoxycarbonyl: COC(=O)c1ncc([N+](=O)[O-])cn1 | COC(=O)c1n[c]c([N+](=O)[O-])cn1 + [H] | 4.725
H: O=[N+]([O-])c1cncnc1 | O=[N+]([O-])c1[c]ncnc1 + [H] | 4.729
acetamido: CC(=O)Nc1ncc([N+](=O)[O-])cn1 | CC(=O)Nc1n[c]c([N+](=O)[O-])cn1 + [H] | 4.734
mercapto: O=[N+]([O-])c1cnc(S)nc1 | O=[N+]([O-])c1[c]nc(S)nc1 + [H] | 4.739
acetoxy: CC(=O)Oc1ncc([N+](=O)[O-])cn1 | CC(=O)Oc1n[c]c([N+](=O)[O-])cn1 + [H] | 4.768
trifluoromethyl: O=[N+]([O-])c1cnc(C(F)(F)F)nc1 | O=[N+]([O-])c1[c]nc(C(F)(F)F)nc1 + [H] | 4.780
cyano: N#Cc1ncc([N+](=O)[O-])cn1 | N#Cc1n[c]c([N+](=O)[O-])cn1 + [H] | 4.787
nitro: O=[N+]([O-])c1cnc([N+](=O)[O-])nc1 | O=[N+]([O-])c1[c]nc([N+](=O)[O-])nc1 + [H] | 4.805

## Deprotonation enthalpy

substituent: molecule | product | deprotonation enthalpy (eV)
nitro: CCC(O)C[N+](=O)[O-] | CCC(O)[CH-][N+](=O)[O-] | 15.037
formyl: CCC(O)CC=O | CCC(O)[CH-]C=O | 15.377
acetyl: CCC(O)CC(C)=O | CCC(O)[CH-]C(C)=O | 15.490
methylsulfonyl: CCC(O)CS(C)(=O)=O | CCC(O)[CH-]S(C)(=O)=O | 15.636
carboxy: CCC(O)CC(=O)O | CCC(O)[CH-]C(=O)O | 15.648
methoxycarbonyl: CCC(O)CC(=O)OC | CCC(O)[CH-]C(=O)OC | 15.775
cyano: CCC(O)CC#N | CCC(O)[CH-]C#N | 15.794
carbamoyl: CCC(O)CC(N)=O | CCC(O)[CH-]C(N)=O | 15.899

## Proton affinity

substituent: molecule | product | proton affinity (eV)
nitro: O=[N+]([O-])COP(=O)(O)O | O=[N+]([O-])COP(O)(O)=[OH+] | 8.504
4-cyanophenyl: N#Cc1ccc(COP(=O)(O)O)cc1 | N#Cc1ccc(COP(O)(O)=[OH+])cc1 | 8.836
methylsulfonyl: CS(=O)(=O)COP(=O)(O)O | CS(=O)(=O)COP(O)(O)=[OH+] | 8.839
H: COP(=O)(O)O | COP(O)(O)=[OH+] | 8.846
mercapto: O=P(O)(O)OCS | OP(O)(=[OH+])OCS | 8.902
methyl: CCOP(=O)(O)O | CCOP(O)(O)=[OH+] | 8.944
fluoromethyl: O=P(O)(O)OCCF | OP(O)(=[OH+])OCCF | 8.985
isopropyl: CC(C)COP(=O)(O)O | CC(C)COP(O)(O)=[OH+] | 8.991
cyclobutyl: O=P(O)(O)OCC1CCC1 | OP(O)(=[OH+])OCC1CCC1 | 9.008
cyclopropyl: O=P(O)(O)OCC1CC1 | OP(O)(=[OH+])OCC1CC1 | 9.010
propynyl: CC#CCOP(=O)(O)O | CC#CCOP(O)(O)=[OH+] | 9.081
methoxycarbonyl: COC(=O)COP(=O)(O)O | COC(=O)COP(O)(O)=[OH+] | 9.102
oxiranyl: O=P(O)(O)OCC1CO1 | OP(O)(=[OH+])OCC1CO1 | 9.119
phenyl: O=P(O)(O)OCc1ccccc1 | OP(O)(=[OH+])OCc1ccccc1 | 9.167
hydroxymethyl: O=P(O)(O)OCCO | OCCOP(O)(O)=[OH+] | 9.184
carbamoyl: NC(=O)COP(=O)(O)O | NC(=O)COP(O)(O)=[OH+] | 9.270
carboxymethyl: O=C(O)CCOP(=O)(O)O | O=C(O)CCOP(O)(O)=[OH+] | 9.295
4-aminophenyl: Nc1ccc(COP(=O)(O)O)cc1 | Nc1ccc(COP(O)(O)=[OH+])cc1 | 9.325
2-oxopropyl: CC(=O)CCOP(=O)(O)O | CC(=O)CCOP(O)(O)=[OH+] | 9.337
2-hydroxyethyl: O=P(O)(O)OCCCO | OCCCOP(O)(O)=[OH+] | 9.340